Conformers (computed, gas phase, atoms numbered as in the SMILES, hydrogens last, ±0.4 kJ/mol)

**N[C@H]1CC[C@H](CC(=O)[C@H]2Cc3ncoc3C2)N(C(F)F)C1**

conformer	shape	energy above the lowest (kJ/mol)
1	H22-N1-C2-C3 55°; C4-C5-C6-C7 168°; C5-C6-C7-O8 -30°; C6-C7-C9-C10 62°; C5-N17-C18-F19 71°; N1 on C2 equatorial; C6 on C5 equatorial; C18 on N17 axial	0.00
2	H22-N1-C2-C3 -76°; C4-C5-C6-C7 170°; C5-C6-C7-O8 -35°; C6-C7-C9-C10 165°; C5-N17-C18-F19 -156°; N1 on C2 axial; C6 on C5 axial; C18 on N17 axial	0.20
3	H22-N1-C2-C3 -63°; C4-C5-C6-C7 -64°; C5-C6-C7-O8 -83°; C6-C7-C9-C10 72°; C5-N17-C18-F19 -179°; N1 on C2 equatorial; C6 on C5 equatorial; C18 on N17 equatorial	2.95
4	H22-N1-C2-C3 -68°; C4-C5-C6-C7 172°; C5-C6-C7-O8 -28°; C6-C7-C9-C10 57°; C5-N17-C18-F19 -160°	6.89
5	H22-N1-C2-C3 -59°; C4-C5-C6-C7 173°; C5-C6-C7-O8 -35°; C6-C7-C9-C10 166°; C5-N17-C18-F19 -157°	6.93

**CCC[C@H](CN)C(N)=O**

conformer	shape	energy above the lowest (kJ/mol)
1	C1-C2-C3-C4 61°; C2-C3-C4-C5 -177°; C3-C4-C5-N6 -56°; C4-C5-N6-H20 -170°; C3-C4-C7-N8 79°; hydrogen bond N8-H···N6 2.07 Å	0.00
2	C1-C2-C3-C4 -179°; C2-C3-C4-C5 -165°; C3-C4-C5-N6 162°; C4-C5-N6-H20 169°; C3-C4-C7-N8 -175°; hydrogen bond N8-H···N6 2.08 Å	0.58
3	C1-C2-C3-C4 -57°; C2-C3-C4-C5 -65°; C3-C4-C5-N6 163°; C4-C5-N6-H20 -69°; C3-C4-C7-N8 174°; hydrogen bond N8-H···N6 2.04 Å	5.44
4	C1-C2-C3-C4 -176°; C2-C3-C4-C5 -62°; C3-C4-C5-N6 -175°; C4-C5-N6-H20 -167°; C3-C4-C7-N8 -91°	5.57
5	C1-C2-C3-C4 -175°; C2-C3-C4-C5 -57°; C3-C4-C5-N6 -51°; C4-C5-N6-H20 -71°; C3-C4-C7-N8 -72°; hydrogen bond N6-H···O9 2.28 Å	7.17

**CC(C)[C@H](O)[C@](F)(S)c1cc[nH]n1**

conformer	shape	energy above the lowest (kJ/mol)
1	C1-C2-C4-O5 -63°; C2-C4-O5-H22 -86°; C2-C4-C6-F7 -48°; C4-C6-S8-H23 -172°; C4-C6-C9-C10 -134°; hydrogen bond O5-H···N13 1.98 Å	0.00
2	C1-C2-C4-O5 178°; C2-C4-O5-H22 -71°; C2-C4-C6-F7 -69°; C4-C6-S8-H23 174°; C4-C6-C9-C10 -133°; hydrogen bond O5-H···N13 2.15 Å	0.57
3	C1-C2-C4-O5 -72°; C2-C4-O5-H22 169°; C2-C4-C6-F7 -170°; C4-C6-S8-H23 36°; C4-C6-C9-C10 -83°	2.43
4	C1-C2-C4-O5 -61°; C2-C4-O5-H22 -78°; C2-C4-C6-F7 77°; C4-C6-S8-H23 -158°; C4-C6-C9-C10 -22°	2.71
5	C1-C2-C4-O5 -63°; C2-C4-O5-H22 -74°; C2-C4-C6-F7 74°; C4-C6-S8-H23 -158°; C4-C6-C9-C10 -130°	3.20

**CC(C)[C@H](O)[C@@](F)(S)c1cc[nH]n1**

conformer	shape	energy above the lowest (kJ/mol)
1	C1-C2-C4-O5 -62°; C2-C4-O5-H22 -179°; C2-C4-C6-F7 -65°; C4-C6-S8-H23 -49°; C4-C6-C9-C10 150°; hydrogen bond O5-H···N13 1.91 Å	0.00
2	C1-C2-C4-O5 -61°; C2-C4-O5-H22 164°; C2-C4-C6-F7 40°; C4-C6-S8-H23 -64°; C4-C6-C9-C10 143°	2.28
3	C1-C2-C4-O5 -61°; C2-C4-O5-H22 -175°; C2-C4-C6-F7 159°; C4-C6-S8-H23 153°; C4-C6-C9-C10 55°	2.78
4	C1-C2-C4-O5 -159°; C2-C4-O5-H22 -69°; C2-C4-C6-F7 68°; C4-C6-S8-H23 -38°; C4-C6-C9-C10 -74°	7.90
5	C1-C2-C4-O5 -58°; C2-C4-O5-H22 -57°; C2-C4-C6-F7 53°; C4-C6-S8-H23 -37°; C4-C6-C9-C10 -58°	10.07

**C=CC/C=C\c1cccc(C(C)=O)c1**

conformer	shape	energy above the lowest (kJ/mol)
1	C1-C2-C3-C4 10°; C2-C3-C4-C5 -104°; C4-C5-C6-C7 -142°; C9-C10-C11-C12 -179°	0.00
2	C1-C2-C3-C4 -10°; C2-C3-C4-C5 104°; C4-C5-C6-C7 -38°; C9-C10-C11-C12 2°	2.60
3	C1-C2-C3-C4 -10°; C2-C3-C4-C5 104°; C4-C5-C6-C7 -39°; C9-C10-C11-C12 180°	2.67
4	C1-C2-C3-C4 -124°; C2-C3-C4-C5 109°; C4-C5-C6-C7 143°; C9-C10-C11-C12 4°	2.85
5	C1-C2-C3-C4 8°; C2-C3-C4-C5 -103°; C4-C5-C6-C7 -145°; C9-C10-C11-C12 -1°	3.17

**C#C[P@H]CCO**

conformer	shape	energy above the lowest (kJ/mol)
1	C2-P3-C4-C5 -35°; P3-C4-C5-O6 -56°; C4-C5-O6-H13 77°	0.00
2	C2-P3-C4-C5 -54°; P3-C4-C5-O6 -65°; C4-C5-O6-H13 171°	2.54
3	C2-P3-C4-C5 -53°; P3-C4-C5-O6 177°; C4-C5-O6-H13 65°	3.05
4	C2-P3-C4-C5 76°; P3-C4-C5-O6 176°; C4-C5-O6-H13 67°	6.40
5	C2-P3-C4-C5 77°; P3-C4-C5-O6 178°; C4-C5-O6-H13 178°	6.41